## Binding of pairs of molecules (computed, gas phase, best geometry found, against the relaxed molecules far apart, machine-learned potential, ±0.1 kcal/mol)

pair: binding energy (kcal/mol)
C=CCBr with CN (methylamine): 4.3
CP(C)N1CC1 with F (hydrogen fluoride): 14.0